Bond lengths and angles, computed (isolated molecules, atoms numbered as in the SMILES, hydrogens last)

CC/C=C\OCCc1ccccc1

{"bond": "C1-C2", "length_angstrom": 1.526}
{"bond": "C2-C3", "length_angstrom": 1.497}
{"bond": "C3=C4", "length_angstrom": 1.333}
{"bond": "C4-O5", "length_angstrom": 1.363}
{"bond": "O5-C6", "length_angstrom": 1.419}
{"bond": "C6-C7", "length_angstrom": 1.525}
{"bond": "C7-C8", "length_angstrom": 1.503}
{"bond": "C8:C9", "length_angstrom": 1.394}
{"bond": "C9:C10", "length_angstrom": 1.390}
{"bond": "C10:C11", "length_angstrom": 1.391}
{"bond": "C11:C12", "length_angstrom": 1.391}
{"bond": "C12:C13", "length_angstrom": 1.391}
{"bond": "C13:C8", "length_angstrom": 1.394}

{"angle": "C1-C2-C3", "value_degrees": 112.1}
{"angle": "C2-C3-C4", "value_degrees": 124.9}
{"angle": "C3-C4-O5", "value_degrees": 122.1}
{"angle": "C4-O5-C6", "value_degrees": 114.3}
{"angle": "O5-C6-C7", "value_degrees": 112.3}
{"angle": "C6-C7-C8", "value_degrees": 112.3}
{"angle": "C7-C8-C9", "value_degrees": 120.4}
{"angle": "C7-C8-C13", "value_degrees": 120.8}
{"angle": "C9-C8-C13", "value_degrees": 118.7}
{"angle": "C8-C9-C10", "value_degrees": 120.7}
{"angle": "C9-C10-C11", "value_degrees": 120.1}
{"angle": "C10-C11-C12", "value_degrees": 119.6}
{"angle": "C11-C12-C13", "value_degrees": 120.1}
{"angle": "C12-C13-C8", "value_degrees": 120.8}

CC/C=C/OCF

{"bond": "C1-C2", "length_angstrom": 1.527}
{"bond": "C2-C3", "length_angstrom": 1.498}
{"bond": "C3=C4", "length_angstrom": 1.331}
{"bond": "C4-O5", "length_angstrom": 1.374}
{"bond": "O5-C6", "length_angstrom": 1.376}
{"bond": "C6-F7", "length_angstrom": 1.379}

{"angle": "C1-C2-C3", "value_degrees": 112.1}
{"angle": "C2-C3-C4", "value_degrees": 121.9}
{"angle": "C3-C4-O5", "value_degrees": 127.5}
{"angle": "C4-O5-C6", "value_degrees": 116.8}
{"angle": "O5-C6-F7", "value_degrees": 111.2}

CC/C=C/OCSC

{"bond": "C1-C2", "length_angstrom": 1.526}
{"bond": "C2-C3", "length_angstrom": 1.498}
{"bond": "C3=C4", "length_angstrom": 1.333}
{"bond": "C4-O5", "length_angstrom": 1.364}
{"bond": "O5-C6", "length_angstrom": 1.408}
{"bond": "C6-S7", "length_angstrom": 1.801}
{"bond": "S7-C8", "length_angstrom": 1.801}

{"angle": "C1-C2-C3", "value_degrees": 112.1}
{"angle": "C2-C3-C4", "value_degrees": 121.7}
{"angle": "C3-C4-O5", "value_degrees": 128.5}
{"angle": "C4-O5-C6", "value_degrees": 117.3}
{"angle": "O5-C6-S7", "value_degrees": 114.8}
{"angle": "C6-S7-C8", "value_degrees": 98.2}

CC/C=C\OCSC

{"bond": "C1-C2", "length_angstrom": 1.528}
{"bond": "C2-C3", "length_angstrom": 1.496}
{"bond": "C3=C4", "length_angstrom": 1.332}
{"bond": "C4-O5", "length_angstrom": 1.369}
{"bond": "O5-C6", "length_angstrom": 1.410}
{"bond": "C6-S7", "length_angstrom": 1.800}
{"bond": "S7-C8", "length_angstrom": 1.801}

{"angle": "C1-C2-C3", "value_degrees": 111.8}
{"angle": "C2-C3-C4", "value_degrees": 125.2}
{"angle": "C3-C4-O5", "value_degrees": 121.8}
{"angle": "C4-O5-C6", "value_degrees": 114.7}
{"angle": "O5-C6-S7", "value_degrees": 114.6}
{"angle": "C6-S7-C8", "value_degrees": 98.4}